Conformers, calculated (gas phase, atoms numbered as in the SMILES, hydrogens last, ±0.1 kcal/mol)

**N#Cc1ccc([C@H]2CCC=C[C@H]2B(O)O)cc1**

conformer: shape | ΔE (kcal/mol)
1: C5-C6-C7-C8 153°; C11-C12-B13-O14 -147°; C12-B13-O14-H28 -180°; C12-B13-O15-H29 -5° | 0.00
2: C5-C6-C7-C8 89°; C11-C12-B13-O14 -2°; C12-B13-O14-H28 4°; C12-B13-O15-H29 -180° | 0.59
3: C5-C6-C7-C8 150°; C11-C12-B13-O14 -120°; C12-B13-O14-H28 -3°; C12-B13-O15-H29 -179° | 0.90
4: C5-C6-C7-C8 -23°; C11-C12-B13-O14 -160°; C12-B13-O14-H28 -4°; C12-B13-O15-H29 -2° | 1.19
5: C5-C6-C7-C8 161°; C11-C12-B13-O14 -89°; C12-B13-O14-H28 176°; C12-B13-O15-H29 -179° | 3.12

**N#Cc1ccc([C@H]2CCC=C[C@@H]2B(O)O)cc1**

1: C5-C6-C7-C8 -57°; C11-C12-B13-O14 -100°; C12-B13-O14-H28 178°; C12-B13-O15-H29 4° | 0.00
2: C5-C6-C7-C8 -60°; C11-C12-B13-O14 145°; C12-B13-O14-H28 177°; C12-B13-O15-H29 4° | 0.07
3: C5-C6-C7-C8 -58°; C11-C12-B13-O14 157°; C12-B13-O14-H28 0°; C12-B13-O15-H29 3° | 1.35

**N#Cc1ccc([C@H]2CCC=C[C@H]2CO)cc1**

1: C5-C6-C7-C8 142°; C11-C12-C13-O14 63°; C12-C13-O14-H29 -55° | 0.00
2: C5-C6-C7-C8 155°; C11-C12-C13-O14 -153°; C12-C13-O14-H29 -68° | 1.16
3: C5-C6-C7-C8 160°; C11-C12-C13-O14 -55°; C12-C13-O14-H29 69° | 1.83
4: C5-C6-C7-C8 -80°; C11-C12-C13-O14 -67°; C12-C13-O14-H29 173° | 1.92
5: C5-C6-C7-C8 -81°; C11-C12-C13-O14 -63°; C12-C13-O14-H29 -65° | 2.27

**N#Cc1ccc([C@H]2CCC=C[C@@H]2CO)cc1**

1: C5-C6-C7-C8 -55°; C11-C12-C13-O14 -64°; C12-C13-O14-H29 56° | 0.00
2: C5-C6-C7-C8 -57°; C11-C12-C13-O14 -66°; C12-C13-O14-H29 175° | 1.01
3: C5-C6-C7-C8 -63°; C11-C12-C13-O14 163°; C12-C13-O14-H29 64° | 1.55
4: C5-C6-C7-C8 84°; C11-C12-C13-O14 170°; C12-C13-O14-H29 179° | 1.67
5: C5-C6-C7-C8 -64°; C11-C12-C13-O14 64°; C12-C13-O14-H29 -76° | 1.78